Calculated conformers (gas phase, atoms numbered as in the SMILES, hydrogens last, machine-learned potential, ±0.004 eV)

CC(=O)O/C(=C\N)C1CC1:

conformer	shape	relative energy (eV)
1	C1-C2-O4-C5 -176°; C2-O4-C5-C6 -121°; C5-C6-N7-H15 18°; O4-C5-C8-C9 140°	0.000
2	C1-C2-O4-C5 -173°; C2-O4-C5-C6 -93°; C5-C6-N7-H15 146°; O4-C5-C8-C9 -153°	0.007
3	C1-C2-O4-C5 -175°; C2-O4-C5-C6 -62°; C5-C6-N7-H15 42°; O4-C5-C8-C9 -83°; hydrogen bond N7-H···O3 2.11 Å	0.010
4	C1-C2-O4-C5 177°; C2-O4-C5-C6 119°; C5-C6-N7-H15 19°; O4-C5-C8-C9 -138°	0.010

Cc1cnccc1/C=N\O:

conformer	shape	relative energy (eV)
1	C6-C7-C8-N9 29°; C8-N9-O10-H18 177°	0.000
2	C6-C7-C8-N9 -122°; C8-N9-O10-H18 178°	0.021

COC(=O)[C@H]1CCN[C@H](N)C[C@@]1(S)C(=O)OC:

conformer	shape	relative energy (eV)
1	C1-O2-C3-O4 2°; O2-C3-C5-C6 37°; N8-C9-N10-H28 68°; C11-C12-S13-H32 159°; C11-C12-C14-O15 168°	0.000
2	C1-O2-C3-O4 -2°; O2-C3-C5-C6 57°; N8-C9-N10-H28 54°; C11-C12-S13-H32 0°; C11-C12-C14-O15 154°	0.014
3	C1-O2-C3-O4 -1°; O2-C3-C5-C6 91°; N8-C9-N10-H28 50°; C11-C12-S13-H32 -55°; C11-C12-C14-O15 67°; hydrogen bond N8-H···O15 2.23 Å	0.015
4	C1-O2-C3-O4 1°; O2-C3-C5-C6 68°; N8-C9-N10-H28 -172°; C11-C12-S13-H32 171°; C11-C12-C14-O15 -5°	0.053
5	C1-O2-C3-O4 -2°; O2-C3-C5-C6 77°; N8-C9-N10-H28 54°; C11-C12-S13-H32 61°; C11-C12-C14-O15 133°	0.066

NC(=O)CN1CO[C@H]2C[C@](S)(C=O)N[C@H]21:

conformer	shape	relative energy (eV)
1	H16-N1-C2-O3 176°; N1-C2-C4-N5 -18°; C2-C4-N5-C6 -83°; C9-C10-S11-H25 -72°; C9-C10-C12-O13 -117°	0.000
2	H16-N1-C2-O3 6°; N1-C2-C4-N5 -17°; C2-C4-N5-C6 -83°; C9-C10-S11-H25 58°; C9-C10-C12-O13 -114°	0.015
3	H16-N1-C2-O3 179°; N1-C2-C4-N5 -26°; C2-C4-N5-C6 165°; C9-C10-S11-H25 59°; C9-C10-C12-O13 -112°	0.072
4	H16-N1-C2-O3 3°; N1-C2-C4-N5 21°; C2-C4-N5-C6 -170°; C9-C10-S11-H25 -46°; C9-C10-C12-O13 12°	0.073
5	H16-N1-C2-O3 -163°; N1-C2-C4-N5 -68°; C2-C4-N5-C6 -178°; C9-C10-S11-H25 -71°; C9-C10-C12-O13 9°	0.079